Vibrations (calculated, gas phase, harmonic):

**O=C(O[C@@]12OCCCC[C@@H]1NCS2)[C@H]1CC[C@@H]2CCCC[C@H]2S1, C17H27NO3S2**

Harmonic vibrations (cm^-1): 15, 20, 37, 61, 72, 90, 98, 108, 136, 147, 177, 196, 231, 245, 254, 268, 296, 311, 312, 318, 344, 360, 364, 383, 391, 420, 426, 483, 488, 494, 514, 520, 566, 567, 626, 643, 671, 718, 720, 761, 791, 814, 830, 850, 855, 864, 867, 883, 888, 902, 906, 932, 945, 953, 964, 973, 988, 1006, 1012, 1038, 1044, 1052, 1060, 1085, 1093, 1094, 1116, 1128, 1138, 1142, 1146, 1149, 1154, 1172, 1173, 1195, 1220, 1224, 1224, 1241, 1255, 1264, 1280, 1284, 1290, 1294, 1310, 1323, 1326, 1330, 1343, 1348, 1353, 1364, 1372, 1374, 1386, 1391, 1394, 1399, 1400, 1403, 1407, 1414, 1478, 1482, 1488, 1491, 1492, 1495, 1497, 1505, 1505, 1515, 1519, 1529, 1778, 3002, 3008, 3016, 3024, 3026, 3031, 3033, 3035, 3040, 3042, 3043, 3048, 3055, 3065, 3066, 3071, 3074, 3078, 3082, 3084, 3090, 3095, 3098, 3099, 3113, 3149, 3526
Zero-point energy: 271.8 kcal/mol
Entropy at 298.15 K (vibrations below 60 cm^-1 counted as 60): 634.8 J/(mol K)
Rotational constants (GHz): 0.473, 0.115, 0.101

**O=C(O[C@@H]1[C@@H](C#Cc2nncs2)CCC[C@H]1C(=O)O)c1cn[nH]c1, C15H14N4O4S**

Harmonic vibrations (cm^-1): 16, 20, 25, 28, 37, 44, 64, 90, 94, 113, 126, 156, 171, 188, 210, 254, 270, 300, 313, 332, 361, 402, 434, 449, 469, 486, 497, 550, 566, 568, 584, 606, 617, 629, 630, 655, 677, 690, 756, 770, 774, 816, 823, 854, 855, 865, 890, 899, 912, 930, 946, 948, 988, 1001, 1027, 1044, 1060, 1077, 1080, 1111, 1130, 1133, 1158, 1164, 1181, 1184, 1232, 1236, 1241, 1260, 1277, 1282, 1305, 1326, 1345, 1355, 1365, 1376, 1381, 1387, 1402, 1407, 1429, 1438, 1442, 1483, 1494, 1495, 1504, 1508, 1608, 1782, 1819, 2309, 3021, 3030, 3038, 3044, 3064, 3091, 3097, 3101, 3106, 3241, 3270, 3279, 3681, 3764
Zero-point energy: 179.3 kcal/mol
Entropy at 298.15 K (vibrations below 60 cm^-1 counted as 60): 645.6 J/(mol K)
Rotational constants (GHz): 0.286, 0.162, 0.115

**O=C(O[C@@H]1[C@@H](C(=O)O)CCC[C@@H]1C#Cc1nncs1)c1cn[nH]c1, C15H14N4O4S**

Harmonic vibrations (cm^-1): 4, 14, 24, 28, 37, 42, 63, 79, 90, 103, 130, 153, 162, 192, 223, 256, 294, 302, 314, 333, 361, 400, 425, 456, 467, 489, 508, 550, 567, 567, 616, 625, 629, 631, 637, 663, 691, 715, 761, 772, 778, 820, 820, 844, 857, 861, 891, 902, 907, 914, 933, 947, 985, 1009, 1016, 1041, 1055, 1063, 1072, 1092, 1120, 1130, 1158, 1167, 1188, 1199, 1225, 1244, 1251, 1257, 1264, 1290, 1310, 1325, 1348, 1356, 1368, 1379, 1384, 1391, 1402, 1412, 1428, 1439, 1445, 1473, 1491, 1496, 1504, 1507, 1610, 1777, 1814, 2302, 3033, 3038, 3045, 3076, 3079, 3092, 3094, 3099, 3103, 3245, 3269, 3281, 3682, 3763
Zero-point energy: 179.5 kcal/mol
Entropy at 298.15 K (vibrations below 60 cm^-1 counted as 60): 647.1 J/(mol K)
Rotational constants (GHz): 0.224, 0.163, 0.116